# Computed vibrations of CC(C)[C@@H](C)CS(C)(=O)=O, C7H16O2S (isolated molecules, harmonic)

Harmonic vibrations (cm^-1): 22, 63, 85, 145, 198, 205, 220, 237, 242, 255, 274, 317, 343, 372, 406, 479, 489, 515, 554, 754, 763, 803, 863, 911, 929, 965, 968, 974, 980, 1038, 1059, 1090, 1138, 1179, 1195, 1215, 1240, 1270, 1337, 1347, 1352, 1368, 1384, 1403, 1412, 1420, 1428, 1452, 1464, 1464, 1492, 1503, 1506, 1512, 1515, 1522, 3022, 3031, 3034, 3037, 3041, 3055, 3062, 3099, 3105, 3109, 3116, 3118, 3120, 3141, 3167, 3175
Zero-point energy: 143.1 kcal/mol
Entropy at 298.15 K (vibrations below 60 cm^-1 counted as 60): 457.6 J/(mol K)
Rotational constants (GHz): 1.902, 0.680, 0.623